Bonds broken and formed, calculated (gas phase, 298.15 K, bond dissociation enthalpies in kcal/mol, ±0.5 kcal/mol)

CC1(S)CCCCCN1 + ClCl (chlorine) -> CCl (chloromethane) + SC1(Cl)CCCCCN1
Broken: C-C in CC1(S)CCCCCN1 79.1, Cl-Cl in ClCl (chlorine) 57.8
Formed: C-Cl in CCl (chloromethane) 83.6, C-Cl in SC1(Cl)CCCCCN1 75.8
ΔH = 136.9 - 159.4 = -22.5 kcal/mol